Calculated conformers of CC(C)(C)COCS(C)(=O)=O (gas phase, atoms numbered as in the SMILES, hydrogens last, from a machine-learned potential, ±0.004 eV)

| conformer | shape | ΔE (eV) |
| --- | --- | --- |
| 1 | C1-C2-C5-O6 61°; C2-C5-O6-C7 -176°; C5-O6-C7-S8 88°; O6-C7-S8-C9 57° | 0.000 |
| 2 | C1-C2-C5-O6 -179°; C2-C5-O6-C7 -109°; C5-O6-C7-S8 -85°; O6-C7-S8-C9 -58° | 0.056 |
| 3 | C1-C2-C5-O6 59°; C2-C5-O6-C7 178°; C5-O6-C7-S8 -177°; O6-C7-S8-C9 -56° | 0.100 |